Distorted molecules, calculated positions (Å), relaxed positions (Å), forces (eV/Å, ±0.009) and work on the way back, half of force times distance (eV). Atoms in the order of the SMILES, hydrogens last

CC/C=C\C=N\C(F)(F)F:

18
positions, relaxed positions, forces, work
C -1.469 -2.498 -0.294 -1.469 -2.498 -0.294 -0.003 0.026 -0.031 0.000
C -0.272 -1.689 -0.795 -0.272 -1.689 -0.795 -0.001 -0.038 0.053 0.000
C 0.672 -1.378 0.322 0.672 -1.378 0.322 0.097 -0.131 0.090 0.000
C 1.035 -0.174 0.789 1.035 -0.174 0.789 -0.914 0.565 -1.062 0.000
C 0.507 1.090 0.193 0.563 1.091 0.259 4.435 0.725 5.313 0.300
N 0.971 2.186 0.779 0.971 2.186 0.779 -1.239 -1.770 -1.528 0.000
C 0.488 3.396 0.234 0.488 3.396 0.234 0.046 0.197 0.042 0.000
F -0.373 3.274 -0.794 -0.373 3.274 -0.794 -0.032 0.027 -0.037 0.000
F 1.509 4.128 -0.207 1.509 4.128 -0.207 0.011 0.046 -0.018 0.000
F -0.141 4.093 1.178 -0.141 4.093 1.178 -0.025 0.048 0.021 0.000
H -1.142 -3.419 0.185 -1.142 -3.419 0.185 0.007 -0.007 0.009 0.000
H -2.129 -2.762 -1.119 -2.129 -2.762 -1.119 -0.001 -0.002 0.004 0.000
H -2.042 -1.926 0.434 -2.042 -1.926 0.434 -0.003 -0.005 0.002 0.000
H -0.619 -0.785 -1.291 -0.619 -0.785 -1.291 -0.007 0.010 -0.019 0.000
H 0.264 -2.274 -1.545 0.264 -2.274 -1.545 0.000 0.004 -0.012 0.000
H 1.094 -2.247 0.817 1.094 -2.247 0.817 -0.005 -0.033 -0.007 0.000
H 1.724 -0.100 1.619 1.724 -0.100 1.619 -0.068 0.250 -0.076 0.000
H -0.134 1.087 -0.574 -0.134 1.087 -0.574 -2.301 0.090 -2.746 0.000

Sum of the work: 0.300 eV. Energy above the relaxed shape: 0.288 eV

N#C[C@](N)(Cc1ccccc1)c1cccs1:

28
positions, relaxed positions, forces, work
N -0.153 1.017 -2.689 -0.148 1.011 -2.706 -2.410 4.050 -6.014 0.033
C 0.196 0.424 -1.828 0.220 0.421 -1.780 2.659 -4.418 6.858 0.203
C 0.653 -0.363 -0.603 0.672 -0.349 -0.595 0.120 1.778 -0.191 0.013
N 0.159 -1.688 -0.565 0.166 -1.714 -0.589 1.337 -1.911 -1.486 0.047
C 0.161 0.393 0.688 0.171 0.372 0.684 0.704 -1.358 -0.184 0.018
C -1.294 0.420 0.806 -1.326 0.397 0.813 -2.349 -1.111 1.170 0.054
C -1.953 -0.610 1.558 -1.992 -0.602 1.527 -2.067 2.372 -1.885 0.079
C -3.372 -0.621 1.614 -3.379 -0.602 1.622 0.886 1.313 -0.671 0.007
C -4.132 0.401 0.979 -4.119 0.402 1.006 1.936 -0.275 0.566 0.020
C -3.476 1.451 0.306 -3.465 1.405 0.298 0.632 -2.307 0.799 0.053
C -2.084 1.413 0.216 -2.078 1.403 0.203 0.081 -0.337 0.244 0.000
C 2.161 -0.377 -0.610 2.179 -0.380 -0.606 0.815 0.197 -0.180 0.007
C 3.053 0.486 -1.206 3.045 0.487 -1.212 -0.012 -0.068 -0.208 0.001
C 4.451 0.162 -0.946 4.404 0.190 -0.921 -2.211 1.264 -0.493 0.063
C 4.531 -0.875 -0.113 4.533 -0.895 -0.104 0.884 -1.775 0.988 0.023
S 3.010 -1.566 0.313 3.015 -1.569 0.313 0.142 0.153 -0.071 0.000
H -0.827 -1.750 -0.569 -0.847 -1.711 -0.561 -1.183 0.223 0.156 0.017
H 0.482 -2.208 -1.418 0.457 -2.200 -1.428 -0.341 0.604 1.210 0.001
H 0.542 1.381 0.683 0.576 1.384 0.673 0.648 0.921 -0.039 0.013
H 0.580 -0.179 1.539 0.616 -0.163 1.523 -0.007 0.400 -0.477 0.007
H -1.411 -1.372 1.998 -1.415 -1.380 2.009 1.101 -1.353 0.911 0.008
H -3.880 -1.380 2.170 -3.879 -1.380 2.180 -0.177 -0.351 0.178 0.001
H -5.181 0.378 1.110 -5.197 0.405 1.080 -0.915 0.086 -0.153 0.011
H -4.028 2.156 -0.229 -4.033 2.190 -0.180 -0.692 1.166 -0.524 0.009
H -1.561 2.155 -0.339 -1.576 2.184 -0.352 0.164 0.639 -0.405 0.011
H 2.708 1.309 -1.833 2.719 1.297 -1.847 0.227 -0.244 0.145 0.002
H 5.249 0.753 -1.329 5.241 0.747 -1.310 0.504 0.094 -0.160 -0.004
H 5.443 -1.366 0.239 5.440 -1.349 0.258 -0.476 0.249 -0.083 0.002

Sum of the work: 0.698 eV. Energy above the relaxed shape: 0.692 eV

CCC(=N)OCCN:

20
positions, relaxed positions, forces, work
C 0.842 2.635 0.161 0.832 2.594 0.060 -0.350 -2.027 -4.200 0.255
C 1.137 1.489 1.068 1.137 1.489 1.068 0.213 -0.057 1.058 0.000
C 0.047 0.457 1.121 0.047 0.457 1.121 -0.107 0.059 -0.046 0.000
N -0.733 0.183 2.086 -0.733 0.183 2.086 0.045 0.000 -0.048 0.000
O -0.052 -0.194 -0.053 -0.052 -0.194 -0.053 0.018 0.005 0.026 0.000
C -1.085 -1.181 -0.139 -1.085 -1.181 -0.139 -0.014 -0.015 -0.023 0.000
C -0.985 -1.805 -1.513 -0.985 -1.805 -1.513 -0.012 0.012 0.006 0.000
N 0.256 -2.515 -1.790 0.256 -2.515 -1.790 0.010 0.007 -0.011 0.000
H 0.735 2.185 -0.943 0.735 2.185 -0.943 0.190 0.937 2.137 0.000
H -0.098 3.101 0.314 -0.098 3.101 0.314 -0.745 0.564 0.579 0.000
H 1.630 3.335 0.055 1.630 3.335 0.055 0.694 0.739 0.346 0.000
H 1.264 1.907 2.066 1.264 1.907 2.066 0.070 -0.308 0.230 0.000
H 2.068 0.989 0.797 2.068 0.989 0.797 -0.023 0.091 -0.082 0.000
H -0.511 0.773 2.881 -0.511 0.773 2.881 0.003 0.005 0.008 0.000
H -2.052 -0.702 0.019 -2.052 -0.702 0.019 0.002 0.001 0.004 0.000
H -0.941 -1.918 0.652 -0.941 -1.918 0.652 0.002 0.000 0.002 0.000
H -1.819 -2.497 -1.634 -1.819 -2.497 -1.634 0.008 0.000 -0.001 0.000
H -1.107 -1.025 -2.266 -1.107 -1.025 -2.266 0.001 -0.009 0.009 0.000
H 1.039 -1.892 -1.643 1.039 -1.892 -1.643 -0.001 0.001 0.001 0.000
H 0.372 -3.281 -1.140 0.372 -3.281 -1.140 -0.002 -0.006 0.008 0.000

Sum of the work: 0.255 eV. Energy above the relaxed shape: 0.276 eV

CO/C=N\OC(=O)Cc1ccco1:

22
positions, relaxed positions, forces, work
C 0.053 -0.073 -2.138 0.053 -0.073 -2.138 -1.177 5.271 -3.083 0.000
O -1.244 -0.158 -2.753 -1.244 -0.158 -2.753 -0.097 0.024 -0.067 0.000
C -2.326 -0.521 -2.072 -2.326 -0.521 -2.072 0.012 0.001 0.026 0.000
N -2.617 -0.629 -0.831 -2.617 -0.629 -0.831 -0.008 0.008 -0.021 0.000
O -1.539 -0.213 -0.002 -1.539 -0.213 -0.002 0.008 -0.020 -0.041 0.000
C -1.692 -0.630 1.282 -1.692 -0.630 1.282 0.034 0.004 0.008 0.000
O -2.560 -1.341 1.687 -2.560 -1.341 1.687 -0.022 -0.011 -0.001 0.000
C -0.598 -0.026 2.143 -0.598 -0.026 2.143 -0.014 0.019 0.029 0.000
C 0.681 0.249 1.448 0.681 0.249 1.448 0.003 -0.003 0.011 0.000
C 1.362 1.387 1.163 1.362 1.387 1.163 0.015 0.026 -0.006 0.000
C 2.549 0.984 0.467 2.549 0.984 0.467 -0.006 0.026 0.008 0.000
C 2.493 -0.366 0.386 2.493 -0.366 0.386 0.008 -0.024 -0.024 0.000
O 1.361 -0.835 0.979 1.361 -0.835 0.979 -0.001 -0.010 -0.007 0.000
H 0.740 0.040 -2.969 0.740 0.040 -2.969 -0.012 0.086 -0.030 0.000
H 0.118 0.781 -1.473 0.118 0.781 -1.473 -0.005 0.080 -0.082 0.000
H 0.247 -0.874 -1.655 0.274 -0.984 -1.589 1.271 -5.453 3.285 0.425
H -3.148 -0.763 -2.732 -3.148 -0.763 -2.732 0.005 0.001 0.004 0.000
H -0.456 -0.703 2.985 -0.456 -0.703 2.985 -0.001 0.002 -0.012 0.000
H -0.988 0.913 2.539 -0.988 0.913 2.539 0.005 -0.011 -0.004 0.000
H 1.057 2.387 1.417 1.057 2.387 1.417 0.005 -0.017 -0.004 0.000
H 3.336 1.613 0.091 3.336 1.613 0.091 -0.013 -0.005 -0.001 0.000
H 3.147 -1.109 -0.031 3.147 -1.109 -0.031 -0.008 0.005 0.010 0.000

Sum of the work: 0.425 eV. Energy above the relaxed shape: 0.372 eV

N#CC[C@@H]1CC[C@@H](CO)CC1:

26
positions, relaxed positions, forces, work
N -0.348 -3.800 -2.800 -0.352 -3.815 -2.811 -2.440 -2.240 -4.344 0.046
C 0.132 -3.355 -1.898 0.166 -3.345 -1.891 3.360 2.986 5.382 0.091
C 0.818 -2.684 -0.713 0.791 -2.719 -0.725 -1.315 -2.017 -0.567 0.056
C 0.062 -1.471 -0.265 0.060 -1.448 -0.286 -0.365 1.550 -0.646 0.025
C 0.070 -0.374 -1.370 0.058 -0.392 -1.386 -1.344 -0.838 -0.437 0.019
C -0.631 0.911 -0.917 -0.634 0.886 -0.928 0.245 -0.840 -0.222 0.011
C 0.027 1.475 0.320 0.000 1.443 0.342 -1.185 -0.539 1.479 0.041
C -0.717 2.713 0.823 -0.715 2.703 0.783 0.305 -0.425 -2.194 0.046
O -0.026 3.217 1.903 -0.037 3.236 1.912 0.354 0.507 1.144 0.008
C 0.007 0.407 1.462 0.001 0.386 1.442 -0.898 -0.846 -2.759 0.039
C 0.672 -0.894 0.982 0.697 -0.891 0.983 1.760 1.303 0.154 0.024
H 1.842 -2.483 -0.958 1.827 -2.484 -0.976 0.454 0.258 -0.298 -0.001
H 0.830 -3.436 0.094 0.808 -3.449 0.085 0.030 0.225 -0.255 -0.001
H -0.987 -1.733 -0.042 -0.979 -1.715 -0.062 0.289 -0.015 -0.178 0.003
H -0.447 -0.783 -2.276 -0.425 -0.785 -2.283 0.404 0.349 0.661 0.002
H 1.077 -0.152 -1.673 1.096 -0.165 -1.655 0.699 0.025 -0.017 0.006
H -0.630 1.622 -1.729 -0.603 1.632 -1.724 0.077 0.344 -0.278 0.002
H -1.673 0.640 -0.753 -1.692 0.673 -0.735 -0.193 0.207 0.334 0.008
H 1.054 1.732 0.114 1.039 1.714 0.123 0.409 0.195 -0.119 -0.005
H -0.716 3.431 -0.023 -0.725 3.426 -0.039 -0.228 -0.062 0.366 -0.002
H -1.748 2.432 1.036 -1.753 2.460 1.035 -0.141 0.052 0.218 0.001
H -0.484 3.992 2.225 -0.491 4.031 2.192 0.039 0.087 0.103 0.000
H -1.034 0.175 1.708 -1.037 0.157 1.707 -0.091 0.138 -0.055 -0.001
H 0.443 0.791 2.317 0.479 0.782 2.336 1.074 0.675 1.692 0.032
H 1.779 -0.661 0.805 1.752 -0.676 0.784 -1.262 -0.350 0.043 0.019
H 0.660 -1.613 1.765 0.670 -1.642 1.776 -0.037 -0.728 0.790 0.015

Sum of the work: 0.485 eV. Energy above the relaxed shape: 0.485 eV